A molecule relaxed and distorted, computed positions (Å). Atoms in the order of the SMILES, hydrogens last

# C[C@H]1O[C@H]1Oc1ccccc1

687 meV higher:
{"atoms": ["C", "C", "O", "C", "O", "C", "C", "C", "C", "C", "C", "H", "H", "H", "H", "H", "H", "H", "H", "H", "H"],
 "positions": [[1.338, -0.768, 3.128], [0.131, -1.396, 2.505], [-0.93, -0.496, 2.099], [-0.208, -1.193, 1.105], [0.666, -0.465, 0.328], [0.11, 0.175, -0.755], [0.993, 0.555, -1.761], [0.592, 1.251, -2.974], [-0.85, 1.494, -3.003], [-1.718, 1.113, -1.989], [-1.248, 0.456, -0.855], [1.675, 0.08, 2.541], [2.143, -1.5, 3.192], [1.102, -0.431, 4.136], [-0.241, -2.297, 2.98], [-0.792, -1.913, 0.54], [2.042, 0.324, -1.651], [1.196, 1.509, -3.662], [-1.224, 2.005, -3.877], [-2.773, 1.335, -2.069], [-1.923, 0.194, -0.055]]}

Relaxed:
{"atoms": ["C", "C", "O", "C", "O", "C", "C", "C", "C", "C", "C", "H", "H", "H", "H", "H", "H", "H", "H", "H", "H"],
 "positions": [[1.338, -0.768, 3.128], [0.131, -1.396, 2.505], [-0.93, -0.496, 2.099], [-0.208, -1.193, 1.105], [0.666, -0.465, 0.328], [0.11, 0.175, -0.755], [0.993, 0.555, -1.761], [0.509, 1.216, -2.88], [-0.85, 1.494, -3.003], [-1.718, 1.113, -1.989], [-1.248, 0.456, -0.855], [1.675, 0.08, 2.541], [2.143, -1.5, 3.192], [1.102, -0.431, 4.136], [-0.241, -2.297, 2.98], [-0.792, -1.913, 0.54], [2.042, 0.324, -1.651], [1.196, 1.509, -3.662], [-1.224, 2.005, -3.877], [-2.773, 1.335, -2.069], [-1.923, 0.194, -0.055]]}